# Computed proton affinities (isolated molecules, 298.15 K, from a machine-learned potential, ±1.8 kJ/mol)

## NC1CCC1S

| ion formed | atom | proton affinity (kJ/mol) |
| --- | --- | --- |
| [NH3+]C1CCC1S | N | 918.1 |

## NCC1CCC1

| ion formed | atom | proton affinity (kJ/mol) |
| --- | --- | --- |
| [NH3+]CC1CCC1 | N | 924.4 |

## NCC1CCC1C=O

| ion formed | atom | proton affinity (kJ/mol) |
| --- | --- | --- |
| [NH3+]CC1CCC1C=O | N | 960.3 |